Computed reaction thermochemistry (gas phase, 298.15 K, machine-learned potential, ±3 kJ/mol):

reaction: type | ΔH (kJ/mol)
c1csc(-c2ccncn2)c1 + nitric acid, O[N+](=O)[O-] = O=[N+]([O-])c1cc(-c2cccs2)ncn1 + water, O: nitration of the aromatic ring with nitric acid | -112.8
c1csc(-c2ccncn2)c1 + chlorine, ClCl = Clc1cc(-c2cccs2)ncn1 + hydrogen chloride, Cl: chlorination of the aromatic ring | -128.5
c1csc(-c2ccncn2)c1 + chlorine, ClCl = Clc1nccc(-c2cccs2)n1 + hydrogen chloride, Cl: chlorination of the aromatic ring | -123.8
c1csc(-c2ccncn2)c1 + nitric acid, O[N+](=O)[O-] = O=[N+]([O-])c1nccc(-c2cccs2)n1 + water, O: nitration of the aromatic ring with nitric acid | -105.2